Conformers of CS(=O)(=O)c1ccc2cc(CO)oc2c1, calculated (gas phase, atoms numbered as in the SMILES, hydrogens last, ±0.1 kcal/mol)

conformer: shape, relative energy (kcal/mol)
- 1: C1-S2-C5-C6 91°; C9-C10-C11-O12 -114°; C10-C11-O12-H24 -62°, 0.00
- 2: C1-S2-C5-C6 -84°; C9-C10-C11-O12 -114°; C10-C11-O12-H24 -59°, 0.03
- 3: C1-S2-C5-C6 -88°; C9-C10-C11-O12 112°; C10-C11-O12-H24 -57°, 0.57
- 4: C1-S2-C5-C6 85°; C9-C10-C11-O12 -4°; C10-C11-O12-H24 174°, 0.74